Heats of reaction (computed, gas phase, 298.15 K, machine-learned potential, ±0.03 eV)

{"reaction": "CC(C)c1ncccc1F → C=C(C)c1ncccc1F + hydrogen ([H][H])", "heat_of_reaction_ev": 1.251, "gibbs_energy_of_reaction_ev": 0.883}
{"reaction": "O=[N+]([O-])c1nc(F)c(Cl)o1 + hydrogen chloride (Cl) → O=[N+]([O-])c1nc(F)co1 + chlorine (ClCl)", "heat_of_reaction_ev": 0.997, "gibbs_energy_of_reaction_ev": 0.978}
{"reaction": "C=CN(C)C(=O)CCC + water (O) → CCCC(=O)N(C)CCO", "heat_of_reaction_ev": -0.241, "gibbs_energy_of_reaction_ev": 0.246}
{"reaction": "C#CCCC + CCF → CCCC#CCF + methane (C)", "heat_of_reaction_ev": -0.076, "gibbs_energy_of_reaction_ev": -0.026}
{"reaction": "COC(Cc1ccc(C)cc1)OC + fluoroform (FC(F)F) → COC(Cc1ccc(C(F)(F)F)cc1)OC + methane (C)", "heat_of_reaction_ev": -0.258, "gibbs_energy_of_reaction_ev": -0.138}
{"reaction": "Clc1ncncn1 + hydrogen chloride (Cl) → c1ncncn1 + chlorine (ClCl)", "heat_of_reaction_ev": 1.289, "gibbs_energy_of_reaction_ev": 1.296}
{"reaction": "NC(=O)CN=CCCl + hydrogen chloride (Cl) → CC=NCC(N)=O + chlorine (ClCl)", "heat_of_reaction_ev": 1.103, "gibbs_energy_of_reaction_ev": 1.074}
{"reaction": "CC1CCC(Cc2ccccc2)CC1 + methyl formate (COC=O) → COC(=O)C1CCC(Cc2ccccc2)CC1 + methane (C)", "heat_of_reaction_ev": -0.385, "gibbs_energy_of_reaction_ev": -0.290}